Conformers of O=C(O[C@@H]1C[C@@H]2CNCC[C@@H]21)C1CCCC1 (calculated, gas phase, atoms numbered as in the SMILES, hydrogens last, machine-learned potential, ±0.4 kJ/mol)

conformer,shape,ΔE (kJ/mol)
1,O1-C2-O3-C4 2°; C2-O3-C4-C5 176°; O1-C2-C12-C13 17°,0.0
2,O1-C2-O3-C4 1°; C2-O3-C4-C5 176°; O1-C2-C12-C13 -101°,3.3
3,O1-C2-O3-C4 1°; C2-O3-C4-C5 173°; O1-C2-C12-C13 -104°,4.9
4,O1-C2-O3-C4 1°; C2-O3-C4-C5 174°; O1-C2-C12-C13 68°,5.1
5,O1-C2-O3-C4 0°; C2-O3-C4-C5 176°; O1-C2-C12-C13 -127°,5.9